**Calculated bond lengths and angles (gas phase, atoms numbered as in the SMILES, hydrogens last)**

NC(=O)c1ccc2cccc(Cl)c2c1

{"bond": "N1-C2", "length_angstrom": 1.364}
{"bond": "C2=O3", "length_angstrom": 1.217}
{"bond": "C2-C4", "length_angstrom": 1.497}
{"bond": "C4:C5", "length_angstrom": 1.414}
{"bond": "C5:C6", "length_angstrom": 1.367}
{"bond": "C6:C7", "length_angstrom": 1.418}
{"bond": "C7:C8", "length_angstrom": 1.415}
{"bond": "C8:C9", "length_angstrom": 1.370}
{"bond": "C9:C10", "length_angstrom": 1.410}
{"bond": "C10:C11", "length_angstrom": 1.369}
{"bond": "C11-Cl12", "length_angstrom": 1.733}
{"bond": "C11:C13", "length_angstrom": 1.420}
{"bond": "C13:C14", "length_angstrom": 1.415}
{"bond": "C14:C4", "length_angstrom": 1.374}
{"bond": "C13:C7", "length_angstrom": 1.420}

{"angle": "N1-C2-O3", "value_degrees": 122.2}
{"angle": "N1-C2-C4", "value_degrees": 116.3}
{"angle": "O3-C2-C4", "value_degrees": 121.5}
{"angle": "C2-C4-C5", "value_degrees": 117.2}
{"angle": "C2-C4-C14", "value_degrees": 122.6}
{"angle": "C5-C4-C14", "value_degrees": 120.2}
{"angle": "C4-C5-C6", "value_degrees": 120.1}
{"angle": "C5-C6-C7", "value_degrees": 121.1}
{"angle": "C6-C7-C8", "value_degrees": 121.4}
{"angle": "C6-C7-C13", "value_degrees": 118.8}
{"angle": "C8-C7-C13", "value_degrees": 119.8}
{"angle": "C7-C8-C9", "value_degrees": 120.5}
{"angle": "C8-C9-C10", "value_degrees": 120.5}
{"angle": "C9-C10-C11", "value_degrees": 119.7}

NC(=O)c1ccc2cccc(N)c2c1

{"bond": "N1-C2", "length_angstrom": 1.367}
{"bond": "C2=O3", "length_angstrom": 1.217}
{"bond": "C2-C4", "length_angstrom": 1.494}
{"bond": "C4:C5", "length_angstrom": 1.415}
{"bond": "C5:C6", "length_angstrom": 1.370}
{"bond": "C6:C7", "length_angstrom": 1.417}
{"bond": "C7:C8", "length_angstrom": 1.415}
{"bond": "C8:C9", "length_angstrom": 1.370}
{"bond": "C9:C10", "length_angstrom": 1.408}
{"bond": "C10:C11", "length_angstrom": 1.378}
{"bond": "C11-N12", "length_angstrom": 1.393}
{"bond": "C11:C13", "length_angstrom": 1.430}
{"bond": "C13:C14", "length_angstrom": 1.412}
{"bond": "C14:C4", "length_angstrom": 1.375}
{"bond": "C13:C7", "length_angstrom": 1.421}

{"angle": "N1-C2-O3", "value_degrees": 121.8}
{"angle": "N1-C2-C4", "value_degrees": 116.0}
{"angle": "O3-C2-C4", "value_degrees": 122.2}
{"angle": "C2-C4-C5", "value_degrees": 123.0}
{"angle": "C2-C4-C14", "value_degrees": 117.3}
{"angle": "C5-C4-C14", "value_degrees": 119.7}
{"angle": "C4-C5-C6", "value_degrees": 120.1}
{"angle": "C5-C6-C7", "value_degrees": 121.3}
{"angle": "C6-C7-C8", "value_degrees": 121.4}
{"angle": "C6-C7-C13", "value_degrees": 118.7}
{"angle": "C8-C7-C13", "value_degrees": 120.0}
{"angle": "C7-C8-C9", "value_degrees": 119.6}
{"angle": "C8-C9-C10", "value_degrees": 121.0}
{"angle": "C9-C10-C11", "value_degrees": 121.0}